Enthalpies of isomers, computed (gas phase, 298.15 K, machine-learned potential, ±0.9 kJ/mol):

**C8H11BrS**

{"isomer": "C=C[C@H](S/C=C/Br)C1CC1", "relative_enthalpy_kj_per_mol": 5}
{"isomer": "C=C[C@H](S/C=C\\Br)C1CC1", "relative_enthalpy_kj_per_mol": 0}

**C11H13NO2**

{"isomer": "CO[C@H](C=O)/C=C\\c1ccc(N)cc1", "relative_enthalpy_kj_per_mol": 4}
{"isomer": "CO[C@H](C=O)/C=C/c1ccc(N)cc1", "relative_enthalpy_kj_per_mol": 0}

**C4H9O2PS**

{"isomer": "C[S@](=O)[P@H]C[C@H]1CO1", "relative_enthalpy_kj_per_mol": 7}
{"isomer": "C[S@](=O)[P@H]C[C@@H]1CO1", "relative_enthalpy_kj_per_mol": 5}
{"isomer": "C[S@](=O)[P@@H]C[C@H]1CO1", "relative_enthalpy_kj_per_mol": 4}
{"isomer": "C[S@](=O)[P@@H]C[C@@H]1CO1", "relative_enthalpy_kj_per_mol": 0}

**C9H14FNO4S**

{"isomer": "CC[C@]1(NO)C[C@H](C(=O)OC(C)=O)S[C@@H]1F", "relative_enthalpy_kj_per_mol": 9}
{"isomer": "CC[C@]1(NO)C[C@@H](C(=O)OC(C)=O)S[C@@H]1F", "relative_enthalpy_kj_per_mol": 6}
{"isomer": "CC[C@]1(NO)C[C@H](C(=O)OC(C)=O)S[C@H]1F", "relative_enthalpy_kj_per_mol": 4}
{"isomer": "CC[C@]1(NO)C[C@@H](C(=O)OC(C)=O)S[C@H]1F", "relative_enthalpy_kj_per_mol": 0}

**C6H11BrOS**

{"isomer": "C=CCC[C@H](Br)[S@](C)=O", "relative_enthalpy_kj_per_mol": 1}
{"isomer": "C=CCC[C@H](Br)[S@@](C)=O", "relative_enthalpy_kj_per_mol": 0}

**C9H10N2O2**

{"isomer": "N[C@H]1NC(=O)[C@@H]1Oc1ccccc1", "relative_enthalpy_kj_per_mol": 3}
{"isomer": "N[C@H]1NC(=O)[C@H]1Oc1ccccc1", "relative_enthalpy_kj_per_mol": 0}

**C12H14O3S**

{"isomer": "COc1ccc(CC(=O)/C=C\\[S@](C)=O)cc1", "relative_enthalpy_kj_per_mol": 8}
{"isomer": "COc1ccc(CC(=O)/C=C/[S@](C)=O)cc1", "relative_enthalpy_kj_per_mol": 0}

**C6H10F2OSi**

{"isomer": "C=C([SiH3])CO/C=C\\C(F)F", "relative_enthalpy_kj_per_mol": 6}
{"isomer": "C=C([SiH3])CO/C=C/C(F)F", "relative_enthalpy_kj_per_mol": 0}